**Enthalpies of homolysis (calculated, isolated molecules, 298.15 K, from a machine-learned potential, ±0.5 kcal/mol)**

CCN1CCC(NC(C)=O)CC1=O

| bond | radicals formed | enthalpy of homolysis (kcal/mol) |
| --- | --- | --- |
| C-C | methyl radical ([CH3]) + [CH2]N1CCC(NC(C)=O)CC1=O | 83.5 |
| C-N | ethyl radical ([CH2]C) + CC(=O)NC1CC[N]C(=O)C1 | 92.5 |
| C-N | CCN1CC[CH]CC1=O + CC([NH])=O | 96.4 |
| C-N | CCN1CCC([NH])CC1=O + acetyl radical (C[C]=O) | 97.1 |
| C-C | CCN1CCC(N[C]=O)CC1=O + methyl radical ([CH3]) | 88.5 |
| C-H | [CH2]CN1CCC(NC(C)=O)CC1=O + hydrogen atom ([H]) | 102.3 |
| C-H | C[CH]N1CCC(NC(C)=O)CC1=O + hydrogen atom ([H]) | 94.4 |
| C-H | CCN1[CH]CC(NC(C)=O)CC1=O + hydrogen atom ([H]) | 91.2 |
| C-H | CCN1C[CH]C(NC(C)=O)CC1=O + hydrogen atom ([H]) | 101.4 |
| C-H | CCN1CC[C](NC(C)=O)CC1=O + hydrogen atom ([H]) | 95.1 |
| N-H | CCN1CCC([N]C(C)=O)CC1=O + hydrogen atom ([H]) | 107.9 |
| C-H | [CH2]C(=O)NC1CCN(CC)C(=O)C1 + hydrogen atom ([H]) | 98.5 |
| C-H | CCN1CCC(NC(C)=O)[CH]C1=O + hydrogen atom ([H]) | 94.8 |

CN(C)CC(F)[SiH3]

| bond | radicals formed | enthalpy of homolysis (kcal/mol) |
| --- | --- | --- |
| C-N | methyl radical ([CH3]) + C[N]CC(F)[SiH3] | 79.6 |
| C-N | C[N]C + [CH2]C(F)[SiH3] | 78.9 |
| C-C | [CH2]N(C)C + F[CH][SiH3] | 78.2 |
| C-F | CN(C)C[CH][SiH3] + fluorine atom ([F]) | 105.2 |
| C-Si | CN(C)C[CH]F + [SiH3] | 82.2 |
| C-H | [CH2]N(C)CC(F)[SiH3] + hydrogen atom ([H]) | 93.5 |
| C-H | CN(C)[CH]C(F)[SiH3] + hydrogen atom ([H]) | 89.7 |
| C-H | CN(C)C[C](F)[SiH3] + hydrogen atom ([H]) | 93.4 |
| Si-H | CN(C)CC(F)[SiH2] + hydrogen atom ([H]) | 92.4 |

CC(C)CCCCCC(F)(F)F

| bond | radicals formed | enthalpy of homolysis (kcal/mol) |
| --- | --- | --- |
| C-C | methyl radical ([CH3]) + C[CH]CCCCCC(F)(F)F | 88.0 |
| C-C | isopropyl radical (C[CH]C) + [CH2]CCCCC(F)(F)F | 86.9 |
| C-C | [CH2]C(C)C + [CH2]CCCC(F)(F)F | 88.4 |
| C-C | [CH2]CC(C)C + [CH2]CCC(F)(F)F | 88.8 |
| C-C | [CH2]CCC(C)C + [CH2]CC(F)(F)F | 89.8 |
| C-C | [CH2]CCCC(C)C + [CH2]C(F)(F)F | 92.8 |
| C-C | [CH2]CCCCC(C)C + F[C](F)F | 101.6 |
| C-F | CC(C)CCCCC[C](F)F + fluorine atom ([F]) | 127.9 |
| C-H | [CH2]C(C)CCCCCC(F)(F)F + hydrogen atom ([H]) | 101.9 |
| C-H | C[C](C)CCCCCC(F)(F)F + hydrogen atom ([H]) | 96.4 |
| C-H | CC(C)[CH]CCCCC(F)(F)F + hydrogen atom ([H]) | 98.7 |
| C-H | CC(C)C[CH]CCCC(F)(F)F + hydrogen atom ([H]) | 98.4 |
| C-H | CC(C)CC[CH]CCC(F)(F)F + hydrogen atom ([H]) | 99.2 |
| C-H | CC(C)CCC[CH]CC(F)(F)F + hydrogen atom ([H]) | 99.8 |
| C-H | CC(C)CCCC[CH]C(F)(F)F + hydrogen atom ([H]) | 101.7 |